Calculated proton affinities (gas phase, 298.15 K, from a machine-learned potential, ±2 kJ/mol):

c1cnc2c[nH]cc2c1:

ion formed: atom | proton affinity (kJ/mol)
- c1c[nH+]c2c[nH]cc2c1: N | 973.6

C=C(C)C=C(N)C1CC1:

- C=C(C)C=C([NH3+])C1CC1: N | 906.5

O=CC=COCB(O)O:

- OB(O)COC=CC=[OH+]: O | 883.8
- O=CC=COCB(O)[OH2+]: O | 750.0
- O=CC=C[OH+]CB(O)O: O | 741.1